# Enthalpies of homolysis, computed (gas phase, 298.15 K, from a machine-learned potential, ±1.9 kJ/mol)

## CSCC=CCC=O

bond: radicals formed, enthalpy of homolysis (kJ/mol)
C-H: CSCC=[C]CC=O + [H], 459.8
C-H: CSC[C]=CCC=O + [H], 459.4
C-C: [CH2]SC + [CH]=CCC=O, 398.2
C-H: [CH2]SCC=CCC=O + [H], 397.0
C-C: [CH]=CCSC + [CH2]C=O, 395.9
C-H: CSCC=CC[C]=O + [H], 373.6
C-H: CS[CH]C=CCC=O + [H], 347.9
C-H: CSCC=C[CH]C=O + [H], 341.1
C-S: [CH3] + O=CCC=CC[S], 315.6
C-C: [CH2]C=CCSC + [CH]=O, 288.1
C-S: C[S] + [CH2]C=CCC=O, 251.7

## CSCC=CCCN

C-H: CSC[C]=CCCN + [H], 457.1
C-H: CSCC=[C]CCN + [H], 452.8
C-C: [CH]=CCSC + [CH2]CN, 426.1
N-H: CSCC=CCC[NH] + [H], 417.2
C-C: [CH2]SC + [CH]=CCCN, 394.2
C-H: [CH2]SCC=CCCN + [H], 389.7
C-H: CSCC=CC[CH]N + [H], 387.1
C-N: [CH2]CC=CCSC + [NH2], 360.0
C-H: CSCC=C[CH]CN + [H], 359.8
C-H: CS[CH]C=CCCN + [H], 348.5
C-S: [CH3] + NCCC=CC[S], 311.2
C-C: [CH2]C=CCSC + [CH2]N, 283.3
C-S: C[S] + [CH2]C=CCCN, 248.0

## CSCC=CCCl

C-H: CSCC=[C]CCl + [H], 457.7
C-H: CSC[C]=CCCl + [H], 455.1
C-C: [CH]=CCSC + [CH2]Cl, 418.7
C-H: [CH2]SCC=CCCl + [H], 399.1
C-C: [CH2]SC + [CH]=CCCl, 399.1
C-H: CSCC=C[CH]Cl + [H], 352.4
C-H: CS[CH]C=CCCl + [H], 348.1
C-S: [CH3] + [S]CC=CCCl, 314.9
C-Cl: [CH2]C=CCSC + [Cl], 291.4
C-S: C[S] + [CH2]C=CCCl, 248.4

## CSCC=CCN(C)C

C-H: CSC[C]=CCN(C)C + [H], 459.7
C-H: CSCC=[C]CN(C)C + [H], 459.4
C-C: [CH2]SC + [CH]=CCN(C)C, 396.2
C-H: [CH2]SCC=CCN(C)C + [H], 392.0
C-C: [CH]=CCSC + [CH2]N(C)C, 391.0
C-H: [CH2]N(C)CC=CCSC + [H], 387.6
C-H: CSCC=C[CH]N(C)C + [H], 348.3
C-H: CS[CH]C=CCN(C)C + [H], 346.1
C-N: C[N]CC=CCSC + [CH3], 332.5
C-S: [CH3] + CN(C)CC=CC[S], 312.5
C-N: [CH2]C=CCSC + C[N]C, 271.9
C-S: C[S] + [CH2]C=CCN(C)C, 249.1